Computed heats of reaction (isolated molecules, 298.15 K, ±0.02 eV)

reaction	reaction enthalpy (eV)	ΔG (eV)
O=CC(=O)CF + methanol (CO) → COC(O)(C=O)CF	-0.673	-0.106
O=CC(=O)CF + water (O) → O=CC(O)(O)CF	-0.500	0.008
O=CC(=O)CF + methanol (CO) → COC(O)C(=O)CF	-0.717	-0.166
O=CC(=O)CF + hydrogen peroxide (OO) → O=C(O)C(=O)CF + water (O)	-3.812	-3.735
O=CC(=O)CF + hydroxylamine (NO) → O=C(C=NO)CF + water (O)	-0.771	-0.703
O=CC(=O)CF + methylamine (CN) → CN=CC(=O)CF + water (O)	-0.448	-0.388
O=CC(=O)CF + chlorine (ClCl) → O=CC(=O)C(F)Cl + hydrogen chloride (Cl)	-1.171	-1.147
O=CC(=O)CF + water (O) → O=C(CF)C(O)O	-0.484	0.006
O=CCB(O)O + water (O) → OB(O)CC(O)O	-0.259	0.253
O=CCB(O)O + chlorine (ClCl) → O=CC(Cl)B(O)O + hydrogen chloride (Cl)	-1.051	-1.011
O=CCB(O)O + hydroxylamine (NO) → ON=CCB(O)O + water (O)	-0.539	-0.446
O=CCB(O)O + methylamine (CN) → CN=CCB(O)O + water (O)	-0.282	-0.211
O=CCB(O)O + hydrogen peroxide (OO) → O=C(O)CB(O)O + water (O)	-3.866	-3.794
O=CCB(O)O + methane (C) → formaldehyde (C=O) + CCB(O)O	0.694	0.633
O=CCB(O)O + hydrogen ([H][H]) → OCCB(O)O	-0.652	-0.256
O=CCB(O)O + hydrogen cyanide (C#N) → N#CC(O)CB(O)O	-0.444	0.051
O=CCBr + hydrogen peroxide (OO) → O=C(O)CBr + water (O)	-3.737	-3.674
O=CCBr + methane (C) → formaldehyde (C=O) + bromoethane (CCBr)	0.311	0.278
O=CCBr + ammonia (N) → NCC=O + hydrogen bromide (Br)	0.087	0.117
O=CCBr + methylamine (CN) → CN=CCBr + water (O)	-0.289	-0.226
O=CCBr + water (O) → OC(O)CBr	-0.415	0.101
O=CCBr + methanol (CO) → COC(O)CBr	-0.622	-0.051
O=CCBr + hydroxylamine (NO) → ON=CCBr + water (O)	-0.613	-0.542
O=CCBr + hydrogen cyanide (C#N) → N#CC(O)CBr	-0.624	-0.125